Calculated conformers (isolated molecules, atoms numbered as in the SMILES, hydrogens last, machine-learned potential, ±0.4 kJ/mol)

COCC[C@H](O)[C@H](O)OC

conformer: shape, ΔE (kJ/mol)
- 1: C1-O2-C3-C4 177°; O2-C3-C4-C5 -65°; C3-C4-C5-O6 -65°; C4-C5-O6-H19 -65°; C4-C5-C7-O8 -179°; hydrogen bond O8-H···O6 2.23 Å, 0.0
- 2: C1-O2-C3-C4 -178°; O2-C3-C4-C5 78°; C3-C4-C5-O6 71°; C4-C5-O6-H19 -175°; C4-C5-C7-O8 -55°; hydrogen bond O8-H···O2 2.02 Å, 1.1
- 3: C1-O2-C3-C4 -178°; O2-C3-C4-C5 61°; C3-C4-C5-O6 -70°; C4-C5-O6-H19 40°; C4-C5-C7-O8 64°; hydrogen bond O6-H···O2 1.91 Å; hydrogen bond O8-H···O6 2.18 Å, 2.3
- 4: C1-O2-C3-C4 177°; O2-C3-C4-C5 -65°; C3-C4-C5-O6 -65°; C4-C5-O6-H19 -171°; C4-C5-C7-O8 -64°; hydrogen bond O6-H···O9 2.18 Å, 3.9
- 5: C1-O2-C3-C4 78°; O2-C3-C4-C5 61°; C3-C4-C5-O6 -65°; C4-C5-O6-H19 45°; C4-C5-C7-O8 171°; hydrogen bond O6-H···O2 1.94 Å; hydrogen bond O8-H···O6 2.08 Å, 4.9

COCC[C@H](O)[C@H](O)c1ccc(C)cc1

- 1: C1-O2-C3-C4 -177°; O2-C3-C4-C5 80°; C3-C4-C5-O6 71°; C4-C5-O6-H24 -180°; C4-C5-C7-O8 -54°; hydrogen bond O8-H···O2 1.98 Å, 0.0
- 2: C1-O2-C3-C4 179°; O2-C3-C4-C5 73°; C3-C4-C5-O6 50°; C4-C5-O6-H24 -99°; C4-C5-C7-O8 74°; hydrogen bond O6-H···O8 2.15 Å; hydrogen bond O8-H···O2 1.77 Å, 0.4
- 3: C1-O2-C3-C4 180°; O2-C3-C4-C5 61°; C3-C4-C5-O6 -71°; C4-C5-O6-H24 43°; C4-C5-C7-O8 175°; hydrogen bond O6-H···O2 1.93 Å; hydrogen bond O8-H···O6 2.09 Å, 3.7
- 4: C1-O2-C3-C4 -178°; O2-C3-C4-C5 59°; C3-C4-C5-O6 -72°; C4-C5-O6-H24 44°; C4-C5-C7-O8 174°; hydrogen bond O6-H···O2 1.93 Å; hydrogen bond O8-H···O6 2.07 Å, 3.8
- 5: C1-O2-C3-C4 176°; O2-C3-C4-C5 -56°; C3-C4-C5-O6 55°; C4-C5-O6-H24 -31°; C4-C5-C7-O8 179°; hydrogen bond O6-H···O2 1.84 Å; hydrogen bond O8-H···O6 2.09 Å, 5.2

COCC[C@H](O)[C@@H](O)c1ccc(C)cc1

- 1: C1-O2-C3-C4 178°; O2-C3-C4-C5 -56°; C3-C4-C5-O6 68°; C4-C5-O6-H24 -41°; C4-C5-C7-O8 177°; hydrogen bond O6-H···O2 1.92 Å; hydrogen bond O8-H···O6 2.10 Å, 0.0
- 2: C1-O2-C3-C4 179°; O2-C3-C4-C5 -55°; C3-C4-C5-O6 68°; C4-C5-O6-H24 -41°; C4-C5-C7-O8 176°; hydrogen bond O6-H···O2 1.91 Å; hydrogen bond O8-H···O6 2.09 Å, 0.1
- 3: C1-O2-C3-C4 -179°; O2-C3-C4-C5 64°; C3-C4-C5-O6 -66°; C4-C5-O6-H24 36°; C4-C5-C7-O8 68°; hydrogen bond O6-H···O2 1.90 Å; hydrogen bond O8-H···O6 2.10 Å, 5.0
- 4: C1-O2-C3-C4 -77°; O2-C3-C4-C5 -57°; C3-C4-C5-O6 62°; C4-C5-O6-H24 -44°; C4-C5-C7-O8 178°; hydrogen bond O6-H···O2 1.94 Å; hydrogen bond O8-H···O6 2.13 Å, 6.0
- 5: C1-O2-C3-C4 175°; O2-C3-C4-C5 71°; C3-C4-C5-O6 55°; C4-C5-O6-H24 -102°; C4-C5-C7-O8 83°; hydrogen bond O6-H···O8 2.04 Å; hydrogen bond O8-H···O2 1.83 Å, 7.9

COCC[C@H](O)[C@@H](O)c1ccc([N+](=O)[O-])cc1

- 1: C1-O2-C3-C4 79°; O2-C3-C4-C5 60°; C3-C4-C5-O6 -65°; C4-C5-O6-H26 47°; C4-C5-C7-O8 175°; hydrogen bond O6-H···O2 1.93 Å; hydrogen bond O8-H···O6 2.09 Å, 0.0
- 2: C1-O2-C3-C4 -178°; O2-C3-C4-C5 62°; C3-C4-C5-O6 -71°; C4-C5-O6-H26 40°; C4-C5-C7-O8 -68°; hydrogen bond O6-H···O2 1.93 Å, 1.5
- 3: C1-O2-C3-C4 -178°; O2-C3-C4-C5 64°; C3-C4-C5-O6 -65°; C4-C5-O6-H26 33°; C4-C5-C7-O8 68°; hydrogen bond O6-H···O2 1.88 Å; hydrogen bond O8-H···O6 2.19 Å, 3.1
- 4: C1-O2-C3-C4 -179°; O2-C3-C4-C5 59°; C3-C4-C5-O6 -72°; C4-C5-O6-H26 41°; C4-C5-C7-O8 -70°; hydrogen bond O6-H···O2 1.93 Å, 3.6
- 5: C1-O2-C3-C4 178°; O2-C3-C4-C5 50°; C3-C4-C5-O6 175°; C4-C5-O6-H26 164°; C4-C5-C7-O8 64°; hydrogen bond O8-H···O6 2.18 Å, 6.3

COCC[C@H](O)[C@H](O)c1cccs1

- 1: C1-O2-C3-C4 -175°; O2-C3-C4-C5 79°; C3-C4-C5-O6 71°; C4-C5-O6-H22 -179°; C4-C5-C7-O8 -54°; hydrogen bond O8-H···O2 1.97 Å, 0.0
- 2: C1-O2-C3-C4 -179°; O2-C3-C4-C5 60°; C3-C4-C5-O6 -71°; C4-C5-O6-H22 42°; C4-C5-C7-O8 178°; hydrogen bond O6-H···O2 1.93 Å; hydrogen bond O8-H···O6 2.15 Å, 1.2
- 3: C1-O2-C3-C4 179°; O2-C3-C4-C5 -79°; C3-C4-C5-O6 -164°; C4-C5-O6-H22 -173°; C4-C5-C7-O8 -70°; hydrogen bond O8-H···O2 1.76 Å, 2.0
- 4: C1-O2-C3-C4 177°; O2-C3-C4-C5 -61°; C3-C4-C5-O6 52°; C4-C5-O6-H22 -25°; C4-C5-C7-O8 -177°; hydrogen bond O6-H···O2 1.85 Å; hydrogen bond O8-H···O6 2.15 Å, 3.3
- 5: C1-O2-C3-C4 -179°; O2-C3-C4-C5 60°; C3-C4-C5-O6 -71°; C4-C5-O6-H22 44°; C4-C5-C7-O8 178°; hydrogen bond O6-H···O2 1.94 Å; hydrogen bond O8-H···O6 2.18 Å, 4.4

COCC[C@H](O)[C@@H](O)c1cccs1

- 1: C1-O2-C3-C4 -177°; O2-C3-C4-C5 60°; C3-C4-C5-O6 -71°; C4-C5-O6-H22 43°; C4-C5-C7-O8 174°; hydrogen bond O6-H···O2 1.92 Å; hydrogen bond O8-H···O6 2.08 Å, 0.0
- 2: C1-O2-C3-C4 178°; O2-C3-C4-C5 -55°; C3-C4-C5-O6 68°; C4-C5-O6-H22 -41°; C4-C5-C7-O8 178°; hydrogen bond O6-H···O2 1.91 Å; hydrogen bond O8-H···O6 2.11 Å, 4.3
- 3: C1-O2-C3-C4 77°; O2-C3-C4-C5 60°; C3-C4-C5-O6 -65°; C4-C5-O6-H22 47°; C4-C5-C7-O8 176°; hydrogen bond O6-H···O2 1.94 Å; hydrogen bond O8-H···O6 2.10 Å, 5.3
- 4: C1-O2-C3-C4 179°; O2-C3-C4-C5 71°; C3-C4-C5-O6 55°; C4-C5-O6-H22 -172°; C4-C5-C7-O8 177°; hydrogen bond O6-H···O8 2.15 Å, 10.0
- 5: C1-O2-C3-C4 -80°; O2-C3-C4-C5 -57°; C3-C4-C5-O6 63°; C4-C5-O6-H22 -43°; C4-C5-C7-O8 179°; hydrogen bond O6-H···O2 1.93 Å; hydrogen bond O8-H···O6 2.13 Å, 10.9